# Computed bond dissociation enthalpies (gas phase, 298.15 K, machine-learned potential, ±0.5 kcal/mol)

## CS(=O)C1CCC(CN)CC1

bond	radicals formed	bond dissociation enthalpy (kcal/mol)
C-S	methyl radical, [CH3] + NCC1CCC([S]=O)CC1	53.9
C-S	C[S]=O + NCC1CC[CH]CC1	54.3
C-C	CS(=O)C1CC[CH]CC1 + [CH2]N	82.3
C-N	[CH2]C1CCC(S(C)=O)CC1 + amino radical, [NH2]	86.1
C-H	[CH2]S(=O)C1CCC(CN)CC1 + hydrogen atom, [H]	100.4
C-H	CS(=O)[C]1CCC(CN)CC1 + hydrogen atom, [H]	96.6
C-H	CS(=O)C1[CH]CC(CN)CC1 + hydrogen atom, [H]	96.9
C-H	CS(=O)C1C[CH]C(CN)CC1 + hydrogen atom, [H]	99.3
C-H	CS(=O)C1CC[C](CN)CC1 + hydrogen atom, [H]	97.7
C-H	CS(=O)C1CCC([CH]N)CC1 + hydrogen atom, [H]	92.3
N-H	CS(=O)C1CCC(C[NH])CC1 + hydrogen atom, [H]	99.2

## CS(=O)C1CCC(OC(F)(F)F)CC1

bond	radicals formed	bond dissociation enthalpy (kcal/mol)
C-S	methyl radical, [CH3] + O=[S]C1CCC(OC(F)(F)F)CC1	53.8
C-S	C[S]=O + FC(F)(F)OC1CC[CH]CC1	53.3
C-O	CS(=O)C1CC[CH]CC1 + [O]C(F)(F)F	100.7
C-O	CS(=O)C1CCC([O])CC1 + F[C](F)F	105.8
C-F	CS(=O)C1CCC(O[C](F)F)CC1 + fluorine atom, [F]	127.9
C-H	[CH2]S(=O)C1CCC(OC(F)(F)F)CC1 + hydrogen atom, [H]	100.3
C-H	CS(=O)[C]1CCC(OC(F)(F)F)CC1 + hydrogen atom, [H]	96.5
C-H	CS(=O)C1[CH]CC(OC(F)(F)F)CC1 + hydrogen atom, [H]	96.7
C-H	CS(=O)C1C[CH]C(OC(F)(F)F)CC1 + hydrogen atom, [H]	100.2
C-H	CS(=O)C1CC[C](OC(F)(F)F)CC1 + hydrogen atom, [H]	99.4

## CS(=O)C1CCC(c2ccc(F)cc2)CC1

bond	radicals formed	bond dissociation enthalpy (kcal/mol)
C-S	methyl radical, [CH3] + O=[S]C1CCC(c2ccc(F)cc2)CC1	53.8
C-S	C[S]=O + Fc1ccc(C2CC[CH]CC2)cc1	53.8
C-C	CS(=O)C1CC[CH]CC1 + Fc1cc[c]cc1	103.2
C-F	CS(=O)C1CCC(c2cc[c]cc2)CC1 + fluorine atom, [F]	126.6
C-H	[CH2]S(=O)C1CCC(c2ccc(F)cc2)CC1 + hydrogen atom, [H]	100.3
C-H	CS(=O)[C]1CCC(c2ccc(F)cc2)CC1 + hydrogen atom, [H]	96.1
C-H	CS(=O)C1[CH]CC(c2ccc(F)cc2)CC1 + hydrogen atom, [H]	96.5
C-H	CS(=O)C1C[CH]C(c2ccc(F)cc2)CC1 + hydrogen atom, [H]	99.0
C-H	CS(=O)C1CC[C](c2ccc(F)cc2)CC1 + hydrogen atom, [H]	89.0
C-H	CS(=O)C1CCC(c2[c]cc(F)cc2)CC1 + hydrogen atom, [H]	112.8
C-H	CS(=O)C1CCC(c2c[c]c(F)cc2)CC1 + hydrogen atom, [H]	115.0

## CSC1CCC(Br)CC1

bond	radicals formed	bond dissociation enthalpy (kcal/mol)
C-S	methyl radical, [CH3] + [S]C1CCC(Br)CC1	74.0
C-S	C[S] + BrC1CC[CH]CC1	72.6
C-Br	CSC1CC[CH]CC1 + bromine atom, [Br]	72.2
C-H	[CH2]SC1CCC(Br)CC1 + hydrogen atom, [H]	93.5
C-H	CS[C]1CCC(Br)CC1 + hydrogen atom, [H]	92.6
C-H	CSC1[CH]CC(Br)CC1 + hydrogen atom, [H]	99.8
C-H	CSC1C[CH]C(Br)CC1 + hydrogen atom, [H]	96.3
C-H	CSC1CC[C](Br)CC1 + hydrogen atom, [H]	97.7

## CSC1CCC(C(N)=O)CC1

bond	radicals formed	bond dissociation enthalpy (kcal/mol)
C-S	methyl radical, [CH3] + NC(=O)C1CCC([S])CC1	73.6
C-S	C[S] + NC(=O)C1CC[CH]CC1	73.0
C-C	CSC1CC[CH]CC1 + N[C]=O	86.5
C-N	CSC1CCC([C]=O)CC1 + amino radical, [NH2]	98.5
C-H	[CH2]SC1CCC(C(N)=O)CC1 + hydrogen atom, [H]	93.4
C-H	CS[C]1CCC(C(N)=O)CC1 + hydrogen atom, [H]	92.8
C-H	CSC1[CH]CC(C(N)=O)CC1 + hydrogen atom, [H]	98.6
C-H	CSC1C[CH]C(C(N)=O)CC1 + hydrogen atom, [H]	99.6
C-H	CSC1CC[C](C(N)=O)CC1 + hydrogen atom, [H]	92.8
N-H	CSC1CCC(C([NH])=O)CC1 + hydrogen atom, [H]	111.9

## CSC1CCC(C)CC1

bond	radicals formed	bond dissociation enthalpy (kcal/mol)
C-S	methyl radical, [CH3] + CC1CCC([S])CC1	73.6
C-S	C[S] + CC1CC[CH]CC1	72.8
C-C	CSC1CC[CH]CC1 + methyl radical, [CH3]	89.5
C-H	[CH2]SC1CCC(C)CC1 + hydrogen atom, [H]	93.8
C-H	CS[C]1CCC(C)CC1 + hydrogen atom, [H]	92.6
C-H	CSC1[CH]CC(C)CC1 + hydrogen atom, [H]	98.8
C-H	CSC1C[CH]C(C)CC1 + hydrogen atom, [H]	99.3
C-H	CSC1CC[C](C)CC1 + hydrogen atom, [H]	97.4
C-H	[CH2]C1CCC(SC)CC1 + hydrogen atom, [H]	102.1

## CSC1CCC(C=O)CC1

bond	radicals formed	bond dissociation enthalpy (kcal/mol)
C-S	methyl radical, [CH3] + O=CC1CCC([S])CC1	73.6
C-S	C[S] + O=CC1CC[CH]CC1	72.6
C-C	CSC1CC[CH]CC1 + formyl radical, [CH]=O	82.8
C-H	[CH2]SC1CCC(C=O)CC1 + hydrogen atom, [H]	93.4
C-H	CS[C]1CCC(C=O)CC1 + hydrogen atom, [H]	92.5
C-H	CSC1[CH]CC(C=O)CC1 + hydrogen atom, [H]	98.2
C-H	CSC1C[CH]C(C=O)CC1 + hydrogen atom, [H]	99.3
C-H	CSC1CC[C](C=O)CC1 + hydrogen atom, [H]	87.0
C-H	CSC1CCC([C]=O)CC1 + hydrogen atom, [H]	89.3

## CSC1CCC(CC(=O)O)CC1

bond	radicals formed	bond dissociation enthalpy (kcal/mol)
C-S	methyl radical, [CH3] + O=C(O)CC1CCC([S])CC1	73.7
C-S	C[S] + O=C(O)CC1CC[CH]CC1	72.7
C-C	CSC1CC[CH]CC1 + [CH2]C(=O)O	85.9
C-C	[CH2]C1CCC(SC)CC1 + O=[C]O	93.6
C-O	CSC1CCC(C[C]=O)CC1 + hydroxyl radical, [OH]	109.5
C-H	[CH2]SC1CCC(CC(=O)O)CC1 + hydrogen atom, [H]	93.3
C-H	CS[C]1CCC(CC(=O)O)CC1 + hydrogen atom, [H]	92.5
C-H	CSC1[CH]CC(CC(=O)O)CC1 + hydrogen atom, [H]	99.8
C-H	CSC1C[CH]C(CC(=O)O)CC1 + hydrogen atom, [H]	99.8
C-H	CSC1CC[C](CC(=O)O)CC1 + hydrogen atom, [H]	98.3
C-H	CSC1CCC([CH]C(=O)O)CC1 + hydrogen atom, [H]	94.3
O-H	CSC1CCC(CC([O])=O)CC1 + hydrogen atom, [H]	109.5